## Enthalpies of homolysis (calculated, gas phase, 298.15 K, machine-learned potential, ±2 kJ/mol)

### O=CC(=O)c1ccc(Cl)cc1

| bond | radicals formed | enthalpy of homolysis (kJ/mol) |
| --- | --- | --- |
| C-H | O=CC(=O)c1c[c]c(Cl)cc1 + hydrogen atom ([H]) | 480 |
| C-H | O=CC(=O)c1[c]cc(Cl)cc1 + hydrogen atom ([H]) | 470 |
| C-Cl | O=CC(=O)c1cc[c]cc1 + chlorine atom ([Cl]) | 405 |
| C-C | O=[C]C=O + Clc1cc[c]cc1 | 405 |
| C-H | O=[C]C(=O)c1ccc(Cl)cc1 + hydrogen atom ([H]) | 362 |
| C-C | formyl radical ([CH]=O) + O=[C]c1ccc(Cl)cc1 | 299 |

### O=CC(=O)c1ccc(F)cc1

| bond | radicals formed | enthalpy of homolysis (kJ/mol) |
| --- | --- | --- |
| C-F | O=CC(=O)c1cc[c]cc1 + fluorine atom ([F]) | 531 |
| C-H | O=CC(=O)c1c[c]c(F)cc1 + hydrogen atom ([H]) | 483 |
| C-H | O=CC(=O)c1[c]cc(F)cc1 + hydrogen atom ([H]) | 471 |
| C-C | O=[C]C=O + Fc1cc[c]cc1 | 407 |
| C-H | O=[C]C(=O)c1ccc(F)cc1 + hydrogen atom ([H]) | 362 |
| C-C | formyl radical ([CH]=O) + O=[C]c1ccc(F)cc1 | 299 |

### O=CC(=O)c1ccc([N+](=O)[O-])cc1

| bond | radicals formed | enthalpy of homolysis (kJ/mol) |
| --- | --- | --- |
| C-H | O=CC(=O)c1c[c]c([N+](=O)[O-])cc1 + hydrogen atom ([H]) | 484 |
| C-H | O=CC(=O)c1[c]cc([N+](=O)[O-])cc1 + hydrogen atom ([H]) | 473 |
| C-C | O=[C]C=O + O=[N+]([O-])c1cc[c]cc1 | 397 |
| C-H | O=[C]C(=O)c1ccc([N+](=O)[O-])cc1 + hydrogen atom ([H]) | 362 |
| C-N | O=CC(=O)c1cc[c]cc1 + O=[N+][O-] | 300 |
| C-C | formyl radical ([CH]=O) + O=[C]c1ccc([N+](=O)[O-])cc1 | 300 |

### O=CC(=O)c1ccccc1

| bond | radicals formed | enthalpy of homolysis (kJ/mol) |
| --- | --- | --- |
| C-H | O=CC(=O)c1c[c]ccc1 + hydrogen atom ([H]) | 472 |
| C-H | O=CC(=O)c1cc[c]cc1 + hydrogen atom ([H]) | 471 |
| C-H | O=CC(=O)c1[c]cccc1 + hydrogen atom ([H]) | 469 |
| C-C | O=[C]C=O + phenyl radical ([c]1ccccc1) | 402 |
| C-H | O=[C]C(=O)c1ccccc1 + hydrogen atom ([H]) | 360 |
| C-C | formyl radical ([CH]=O) + O=[C]c1ccccc1 | 298 |

### O=CC(=O)c1ccco1

| bond | radicals formed | enthalpy of homolysis (kJ/mol) |
| --- | --- | --- |
| C-H | O=CC(=O)c1c[c]co1 + hydrogen atom ([H]) | 504 |
| C-H | O=CC(=O)c1[c]cco1 + hydrogen atom ([H]) | 503 |
| C-H | O=CC(=O)c1cc[c]o1 + hydrogen atom ([H]) | 501 |
| C-C | O=[C]C=O + [c]1ccco1 | 440 |
| C-H | O=[C]C(=O)c1ccco1 + hydrogen atom ([H]) | 369 |
| C-C | formyl radical ([CH]=O) + O=[C]c1ccco1 | 306 |

### C#CCc1cc(=O)[nH]c(=O)[nH]1

| bond | radicals formed | enthalpy of homolysis (kJ/mol) |
| --- | --- | --- |
| C-H | [C]#CCc1cc(=O)[nH]c(=O)[nH]1 + hydrogen atom ([H]) | 561 |
| N-H | C#CCC1=CC(=O)[N]C(=O)N1 + hydrogen atom ([H]) | 510 |
| C-H | C#CCc1[c]c(=O)[nH]c(=O)[nH]1 + hydrogen atom ([H]) | 500 |
| C-C | [C]#C + [CH2]c1cc(=O)[nH]c(=O)[nH]1 | 470 |
| N-H | C#CCC1=CC(=O)NC(=O)[N]1 + hydrogen atom ([H]) | 420 |
| C-C | C#C[CH2] + O=c1c[c][nH]c(=O)[nH]1 | 394 |
| C-H | C#C[CH]c1cc(=O)[nH]c(=O)[nH]1 + hydrogen atom ([H]) | 332 |

### CC(=O)Nc1cc(=O)[nH]c(=O)[nH]1

| bond | radicals formed | enthalpy of homolysis (kJ/mol) |
| --- | --- | --- |
| N-H | CC(=O)NC1=CC(=O)[N]C(=O)N1 + hydrogen atom ([H]) | 509 |
| C-H | CC(=O)Nc1[c]c(=O)[nH]c(=O)[nH]1 + hydrogen atom ([H]) | 503 |
| C-N | CC([NH])=O + O=c1c[c][nH]c(=O)[nH]1 | 480 |
| C-H | [CH2]C(=O)Nc1cc(=O)[nH]c(=O)[nH]1 + hydrogen atom ([H]) | 411 |
| N-H | CC(=O)NC1=CC(=O)NC(=O)[N]1 + hydrogen atom ([H]) | 409 |
| N-H | CC(=O)[N]c1cc(=O)[nH]c(=O)[nH]1 + hydrogen atom ([H]) | 398 |
| C-C | methyl radical ([CH3]) + O=[C]Nc1cc(=O)[nH]c(=O)[nH]1 | 383 |
| C-N | acetyl radical (C[C]=O) + [NH]c1cc(=O)[nH]c(=O)[nH]1 | 347 |

### CC(=O)c1cc(=O)[nH]c(=O)[nH]1

| bond | radicals formed | enthalpy of homolysis (kJ/mol) |
| --- | --- | --- |
| N-H | CC(=O)C1=CC(=O)[N]C(=O)N1 + hydrogen atom ([H]) | 513 |
| C-H | CC(=O)c1[c]c(=O)[nH]c(=O)[nH]1 + hydrogen atom ([H]) | 498 |
| N-H | CC(=O)C1=CC(=O)NC(=O)[N]1 + hydrogen atom ([H]) | 431 |
| C-C | acetyl radical (C[C]=O) + O=c1c[c][nH]c(=O)[nH]1 | 418 |
| C-H | [CH2]C(=O)c1cc(=O)[nH]c(=O)[nH]1 + hydrogen atom ([H]) | 403 |
| C-C | methyl radical ([CH3]) + O=[C]c1cc(=O)[nH]c(=O)[nH]1 | 377 |